Bond strengths of C=CCNC=CCCl, calculated (gas phase, 298.15 K, ±0.5 kcal/mol):

| bond | radicals formed | bond dissociation enthalpy (kcal/mol) |
| --- | --- | --- |
| C-H | [CH]=CCNC=CCCl + [H] (hydrogen atom) | 112.4 |
| C-H | C=CCNC=[C]CCl + [H] (hydrogen atom) | 112.2 |
| C-H | C=[C]CNC=CCCl + [H] (hydrogen atom) | 108.2 |
| C-H | C=CCN[C]=CCCl + [H] (hydrogen atom) | 107.6 |
| C-N | C=CC[NH] + [CH]=CCCl | 102.1 |
| C-C | [CH]=CNCC=C + [CH2]Cl | 101.6 |
| C-C | [CH]=C (vinyl radical) + [CH2]NC=CCCl | 92.3 |
| N-H | C=CC[N]C=CCCl + [H] (hydrogen atom) | 86.2 |
| C-H | C=CCNC=C[CH]Cl + [H] (hydrogen atom) | 83.9 |
| C-H | C=C[CH]NC=CCCl + [H] (hydrogen atom) | 78.6 |
| C-Cl | [CH2]C=CNCC=C + [Cl] (chlorine atom) | 68.4 |
| C-N | [CH2]C=C (allyl radical) + [NH]C=CCCl | 57.3 |